# Calculated heats of reaction (gas phase, 298.15 K, ±0.5 kcal/mol)

| reaction | type | heat of reaction (kcal/mol) | Gibbs energy of reaction (kcal/mol) |
| --- | --- | --- | --- |
| NC(O)(S)CCl + Cl (hydrogen chloride) ⇌ CC(N)(O)S + ClCl (chlorine) | reverse of the chlorination of a saturated carbon | 27.9 | 27.2 |
| C=C(N)S + O (water) ⇌ CC(N)(O)S | reverse of the loss of water | -12.6 | -1.3 |
| CC (ethane) + NC(O)S ⇌ CC(N)(O)S + C (methane) | reverse of the exchange of groups with methane | -6.9 | -5.9 |
| NC1OCCC1Cl + Cl (hydrogen chloride) ⇌ NC1CCCO1 + ClCl (chlorine) | reverse of the chlorination of a saturated carbon | 30.3 | 29.2 |
| NC1CCC(Cl)O1 + Cl (hydrogen chloride) ⇌ NC1CCCO1 + ClCl (chlorine) | reverse of the chlorination of a saturated carbon | 36.6 | 35.5 |